Reaction energies, computed (isolated molecules, 298.15 K, ±2 kJ/mol):

reaction: heat of reaction (kJ/mol)
CS(=O)(=O)c1nnns1 + ClCl = O=S(=O)(CCl)c1nnns1 + Cl: -90.6
NC1=NOCC1 + ClCl = NC1=NOCC1Cl + Cl: -117.9
NC1=NOCC1 + [H][H] = NC1CCON1: -39.2
CP(C)c1nnc[nH]1 + O[N+](=O)[O-] = CP(C)c1nnc([N+](=O)[O-])[nH]1 + O: -94.6
CP(C)c1nnc[nH]1 + ClCl = CP(CCl)c1nnc[nH]1 + Cl: -108.5
C[SiH2]S(C)=O + ClCl = C[SiH2]S(=O)CCl + Cl: -106.6
C[SiH2]S(C)=O + ClCl = CS(=O)[SiH2]CCl + Cl: -96.4
BrC1CCCC1Br + N = NC1CCCC1Br + Br: 18.1
BrC1CCCC1Br = BrC1=CCCC1 + Br: 73.4
CSC1CC(N)CO1 + OO = CS(=O)C1CC(N)CO1 + O: -217.6
CSC1CC(N)CO1 + ClCl = CSC1OCC(N)C1Cl + Cl: -122.5